Bond strengths, calculated (isolated molecules, 298.15 K, ±0.02 eV)

**COC(=O)C1COC(C2CC2)C1**

bond	radicals formed	bond dissociation enthalpy (eV)
C-O	methyl radical ([CH3]) + [O]C(=O)C1COC(C2CC2)C1	3.798
C-O	methoxy radical (C[O]) + O=[C]C1COC(C2CC2)C1	4.367
C-C	CO[C]=O + [CH]1COC(C2CC2)C1	3.957
C-C	COC(=O)C1C[CH]OC1 + [CH]1CC1	4.138
C-H	[CH2]OC(=O)C1COC(C2CC2)C1 + hydrogen atom ([H])	4.316
C-H	COC(=O)[C]1COC(C2CC2)C1 + hydrogen atom ([H])	3.933
C-H	COC(=O)C1[CH]OC(C2CC2)C1 + hydrogen atom ([H])	4.020
C-H	COC(=O)C1CO[C](C2CC2)C1 + hydrogen atom ([H])	4.009
C-H	COC(=O)C1COC([C]2CC2)C1 + hydrogen atom ([H])	4.643
C-H	COC(=O)C1COC(C2[CH]C2)C1 + hydrogen atom ([H])	4.733
C-H	COC(=O)C1[CH]C(C2CC2)OC1 + hydrogen atom ([H])	4.303

**COc1cccc(OCO)c1**

bond	radicals formed	bond dissociation enthalpy (eV)
C-O	methyl radical ([CH3]) + [O]c1cccc(OCO)c1	2.795
C-O	methoxy radical (C[O]) + OCOc1c[c]ccc1	4.410
C-O	COc1c[c]ccc1 + [O]CO	4.327
C-O	COc1cccc([O])c1 + [CH2]O	2.962
C-O	[CH2]Oc1cccc(OC)c1 + hydroxyl radical ([OH])	4.248
C-H	[CH2]Oc1cccc(OCO)c1 + hydrogen atom ([H])	4.232
C-H	COc1[c]ccc(OCO)c1 + hydrogen atom ([H])	4.924
C-H	COc1c[c]cc(OCO)c1 + hydrogen atom ([H])	4.878
C-H	COc1cc[c]c(OCO)c1 + hydrogen atom ([H])	4.921
C-H	COc1cccc(O[CH]O)c1 + hydrogen atom ([H])	4.188
O-H	COc1cccc(OC[O])c1 + hydrogen atom ([H])	4.577
C-H	COc1[c]c(OCO)ccc1 + hydrogen atom ([H])	4.913